**Calculated bonds broken and formed (gas phase, 298.15 K, bond dissociation enthalpies in kJ/mol, ±1.8 kJ/mol)**

CC(C)(S)CN + ammonia, N -> hydrazine, NN + CC(C)(C)S
Broken: N-C in CC(C)(S)CN 358.5, N-H in ammonia, N 448.6
Formed: N-N in hydrazine, NN 273.5, C-H in CC(C)(C)S 421.2
ΔH = 807.1 - 694.7 = 112.4 kJ/mol